**Conformers, computed (isolated molecules, atoms numbered as in the SMILES, hydrogens last, ±0.1 kcal/mol)**

CO[C@H](/N=C\c1nccs1)Oc1sc([C@H](O)S(N)(=O)=O)cc1N:

| conformer | shape | relative energy (kcal/mol) |
| --- | --- | --- |
| 1 | C1-O2-C3-N4 -172°; O2-C3-N4-C5 147°; N4-C5-C6-N7 -23°; O2-C3-O11-C12 -163°; C3-O11-C12-S13 87° | 0.00 |
| 2 | C1-O2-C3-N4 55°; O2-C3-N4-C5 146°; N4-C5-C6-N7 -34°; O2-C3-O11-C12 -166°; C3-O11-C12-S13 -104° | 0.16 |
| 3 | C1-O2-C3-N4 59°; O2-C3-N4-C5 161°; N4-C5-C6-N7 -2°; O2-C3-O11-C12 -67°; C3-O11-C12-S13 -62° | 2.01 |
| 4 | C1-O2-C3-N4 59°; O2-C3-N4-C5 162°; N4-C5-C6-N7 -2°; O2-C3-O11-C12 -65°; C3-O11-C12-S13 -60° | 2.07 |
| 5 | C1-O2-C3-N4 -80°; O2-C3-N4-C5 -66°; N4-C5-C6-N7 13°; O2-C3-O11-C12 -65°; C3-O11-C12-S13 -87°; hydrogen bond O16-H···O19 2.27 Å; hydrogen bond N23-H···N7 2.17 Å | 5.23 |

CO[C@H](/N=C\c1nccs1)Oc1sc([C@@H](O)S(N)(=O)=O)cc1N:

| conformer | shape | relative energy (kcal/mol) |
| --- | --- | --- |
| 1 | C1-O2-C3-N4 -171°; O2-C3-N4-C5 146°; N4-C5-C6-N7 -29°; O2-C3-O11-C12 -169°; C3-O11-C12-S13 -108° | 0.00 |
| 2 | C1-O2-C3-N4 58°; O2-C3-N4-C5 163°; N4-C5-C6-N7 -1°; O2-C3-O11-C12 -75°; C3-O11-C12-S13 51° | 1.97 |
| 3 | C1-O2-C3-N4 -71°; O2-C3-N4-C5 173°; N4-C5-C6-N7 -3°; O2-C3-O11-C12 -72°; C3-O11-C12-S13 -91° | 2.33 |
| 4 | C1-O2-C3-N4 -69°; O2-C3-N4-C5 175°; N4-C5-C6-N7 -20°; O2-C3-O11-C12 -102°; C3-O11-C12-S13 42° | 3.44 |
| 5 | C1-O2-C3-N4 -74°; O2-C3-N4-C5 180°; N4-C5-C6-N7 -13°; O2-C3-O11-C12 -57°; C3-O11-C12-S13 114°; hydrogen bond N23-H···N7 2.10 Å | 3.86 |

C#C[C@H](CO)OC(C)=O:

| conformer | shape | relative energy (kcal/mol) |
| --- | --- | --- |
| 1 | C2-C3-C4-O5 178°; C3-C4-O5-H14 62°; C2-C3-O6-C7 -80°; C3-O6-C7-C8 178° | 0.00 |
| 2 | C2-C3-C4-O5 148°; C3-C4-O5-H14 46°; C2-C3-O6-C7 -165°; C3-O6-C7-C8 176°; hydrogen bond O5-H···O9 1.92 Å | 0.72 |
| 3 | C2-C3-C4-O5 -59°; C3-C4-O5-H14 -53°; C2-C3-O6-C7 -148°; C3-O6-C7-C8 179° | 1.53 |
| 4 | C2-C3-C4-O5 -34°; C3-C4-O5-H14 -51°; C2-C3-O6-C7 66°; C3-O6-C7-C8 -173°; hydrogen bond O5-H···O9 1.89 Å | 1.75 |
| 5 | C2-C3-C4-O5 171°; C3-C4-O5-H14 171°; C2-C3-O6-C7 -88°; C3-O6-C7-C8 -179° | 1.96 |

CO[C@H]1CC[C@H]1c1ccncc1:

| conformer | shape | relative energy (kcal/mol) |
| --- | --- | --- |
| 1 | C1-O2-C3-C4 -179°; C5-C6-C7-C8 52° | 0.00 |
| 2 | C1-O2-C3-C4 73°; C5-C6-C7-C8 -173° | 0.74 |
| 3 | C1-O2-C3-C4 80°; C5-C6-C7-C8 -25° | 1.09 |
| 4 | C1-O2-C3-C4 -26°; C5-C6-C7-C8 179° | 2.36 |
| 5 | C1-O2-C3-C4 -46°; C5-C6-C7-C8 -28° | 3.01 |

CO[C@H]1CC[C@@H]1c1ccncc1:

| conformer | shape | relative energy (kcal/mol) |
| --- | --- | --- |
| 1 | C1-O2-C3-C4 -178°; C5-C6-C7-C8 -52° | 0.00 |
| 2 | C1-O2-C3-C4 74°; C5-C6-C7-C8 30° | 0.17 |
| 3 | C1-O2-C3-C4 75°; C5-C6-C7-C8 138° | 0.66 |
| 4 | C1-O2-C3-C4 -61°; C5-C6-C7-C8 37° | 2.10 |
| 5 | C1-O2-C3-C4 -178°; C5-C6-C7-C8 -29° | 2.85 |

O=N[C@H](CB(O)O)CC(=O)O:

| conformer | shape | relative energy (kcal/mol) |
| --- | --- | --- |
| 1 | O1-N2-C3-C4 -88°; N2-C3-C4-B5 79°; C3-C4-B5-O6 -15°; C4-B5-O6-H15 -6°; C4-B5-O7-H16 179°; hydrogen bond O6-H···O1 1.99 Å | 0.00 |
| 2 | O1-N2-C3-C4 -8°; N2-C3-C4-B5 58°; C3-C4-B5-O6 -146°; C4-B5-O6-H15 6°; C4-B5-O7-H16 179° | 0.58 |
| 3 | O1-N2-C3-C4 -103°; N2-C3-C4-B5 179°; C3-C4-B5-O6 -88°; C4-B5-O6-H15 177°; C4-B5-O7-H16 3° | 3.20 |
| 4 | O1-N2-C3-C4 -111°; N2-C3-C4-B5 168°; C3-C4-B5-O6 -29°; C4-B5-O6-H15 -178°; C4-B5-O7-H16 179° | 4.11 |
| 5 | O1-N2-C3-C4 -148°; N2-C3-C4-B5 61°; C3-C4-B5-O6 16°; C4-B5-O6-H15 -179°; C4-B5-O7-H16 -178° | 4.99 |